Bond dissociation enthalpy by substituent, computed (isolated molecules, 298.15 K, from a machine-learned potential, ±0.02 eV)

{"substituent": "cyanomethyl", "molecule": "CC(=O)NC1CCC=C1CC#N", "product": "CC(=O)NC1[CH]CC=C1CC#N + [H]", "bond_dissociation_enthalpy_ev": 4.243}
{"substituent": "acetyl", "molecule": "CC(=O)NC1CCC=C1C(C)=O", "product": "CC(=O)NC1[CH]CC=C1C(C)=O + [H]", "bond_dissociation_enthalpy_ev": 4.249}
{"substituent": "H", "molecule": "CC(=O)NC1C=CCC1", "product": "CC(=O)NC1[CH]CC=C1 + [H]", "bond_dissociation_enthalpy_ev": 4.241}
{"substituent": "amino", "molecule": "CC(=O)NC1CCC=C1N", "product": "CC(=O)NC1[CH]CC=C1N + [H]", "bond_dissociation_enthalpy_ev": 4.225}
{"substituent": "methylsulfonyl", "molecule": "CC(=O)NC1CCC=C1S(C)(=O)=O", "product": "CC(=O)NC1[CH]CC=C1S(C)(=O)=O + [H]", "bond_dissociation_enthalpy_ev": 4.290}
{"substituent": "chloromethyl", "molecule": "CC(=O)NC1CCC=C1CCl", "product": "CC(=O)NC1[CH]CC=C1CCl + [H]", "bond_dissociation_enthalpy_ev": 4.242}

{"substituent": "H", "molecule": "ethynylbenzene (C#Cc1ccccc1)", "product": "C#Cc1[c]cccc1 + [H]", "bond_dissociation_enthalpy_ev": 4.941}
{"substituent": "methoxy", "molecule": "C#Cc1cccc(OC)c1", "product": "C#Cc1[c]ccc(OC)c1 + [H]", "bond_dissociation_enthalpy_ev": 4.983}
{"substituent": "hydroxy", "molecule": "C#Cc1cccc(O)c1", "product": "C#Cc1[c]ccc(O)c1 + [H]", "bond_dissociation_enthalpy_ev": 4.986}
{"substituent": "acetamido", "molecule": "C#Cc1cccc(NC(C)=O)c1", "product": "C#Cc1[c]ccc(NC(C)=O)c1 + [H]", "bond_dissociation_enthalpy_ev": 4.974}
{"substituent": "cyclopropyl", "molecule": "C#Cc1cccc(C2CC2)c1", "product": "C#Cc1[c]ccc(C2CC2)c1 + [H]", "bond_dissociation_enthalpy_ev": 4.958}
{"substituent": "methylthio", "molecule": "C#Cc1cccc(SC)c1", "product": "C#Cc1[c]ccc(SC)c1 + [H]", "bond_dissociation_enthalpy_ev": 4.972}
{"substituent": "methyl", "molecule": "C#Cc1cccc(C)c1", "product": "C#Cc1[c]ccc(C)c1 + [H]", "bond_dissociation_enthalpy_ev": 4.953}
{"substituent": "cyano", "molecule": "C#Cc1cccc(C#N)c1", "product": "C#Cc1[c]ccc(C#N)c1 + [H]", "bond_dissociation_enthalpy_ev": 4.964}
{"substituent": "ethyl", "molecule": "C#Cc1cccc(CC)c1", "product": "C#Cc1[c]ccc(CC)c1 + [H]", "bond_dissociation_enthalpy_ev": 4.952}
{"substituent": "amino", "molecule": "C#Cc1cccc(N)c1", "product": "C#Cc1[c]ccc(N)c1 + [H]", "bond_dissociation_enthalpy_ev": 4.984}
{"substituent": "carbamoyl", "molecule": "C#Cc1cccc(C(N)=O)c1", "product": "C#Cc1[c]ccc(C(N)=O)c1 + [H]", "bond_dissociation_enthalpy_ev": 4.953}
{"substituent": "methoxycarbonyl", "molecule": "C#Cc1cccc(C(=O)OC)c1", "product": "C#Cc1[c]ccc(C(=O)OC)c1 + [H]", "bond_dissociation_enthalpy_ev": 4.948}
{"substituent": "hydroxymethyl", "molecule": "C#Cc1cccc(CO)c1", "product": "C#Cc1[c]ccc(CO)c1 + [H]", "bond_dissociation_enthalpy_ev": 4.952}
{"substituent": "nitro", "molecule": "C#Cc1cccc([N+](=O)[O-])c1", "product": "C#Cc1[c]ccc([N+](=O)[O-])c1 + [H]", "bond_dissociation_enthalpy_ev": 4.971}
{"substituent": "trifluoromethyl", "molecule": "C#Cc1cccc(C(F)(F)F)c1", "product": "C#Cc1[c]ccc(C(F)(F)F)c1 + [H]", "bond_dissociation_enthalpy_ev": 4.961}
{"substituent": "isopropyl", "molecule": "C#Cc1cccc(C(C)C)c1", "product": "C#Cc1[c]ccc(C(C)C)c1 + [H]", "bond_dissociation_enthalpy_ev": 4.951}
{"substituent": "formyl", "molecule": "C#Cc1cccc(C=O)c1", "product": "C#Cc1[c]ccc(C=O)c1 + [H]", "bond_dissociation_enthalpy_ev": 4.951}
{"substituent": "tert-butyl", "molecule": "C#Cc1cccc(C(C)(C)C)c1", "product": "C#Cc1[c]ccc(C(C)(C)C)c1 + [H]", "bond_dissociation_enthalpy_ev": 4.953}
{"substituent": "ethynyl", "molecule": "C#Cc1cccc(C#C)c1", "product": "C#Cc1[c]ccc(C#C)c1 + [H]", "bond_dissociation_enthalpy_ev": 4.956}
{"substituent": "phenyl", "molecule": "C#Cc1cccc(-c2ccccc2)c1", "product": "C#Cc1[c]ccc(-c2ccccc2)c1 + [H]", "bond_dissociation_enthalpy_ev": 4.956}

{"substituent": "cyclopropyl", "molecule": "O=C1OCCC1C1CC1", "product": "O=C1OC[CH]C1C1CC1 + [H]", "bond_dissociation_enthalpy_ev": 4.302}
{"substituent": "chloro", "molecule": "O=C1OCCC1Cl", "product": "O=C1OC[CH]C1Cl + [H]", "bond_dissociation_enthalpy_ev": 4.282}
{"substituent": "carbamoyl", "molecule": "NC(=O)C1CCOC1=O", "product": "NC(=O)C1[CH]COC1=O + [H]", "bond_dissociation_enthalpy_ev": 4.326}
{"substituent": "carboxy", "molecule": "O=C(O)C1CCOC1=O", "product": "O=C(O)C1[CH]COC1=O + [H]", "bond_dissociation_enthalpy_ev": 4.340}
{"substituent": "tert-butyl", "molecule": "CC(C)(C)C1CCOC1=O", "product": "CC(C)(C)C1[CH]COC1=O + [H]", "bond_dissociation_enthalpy_ev": 4.263}
{"substituent": "mercapto", "molecule": "O=C1OCCC1S", "product": "O=C1OC[CH]C1S + [H]", "bond_dissociation_enthalpy_ev": 4.288}
{"substituent": "4-fluorophenyl", "molecule": "O=C1OCCC1c1ccc(F)cc1", "product": "O=C1OC[CH]C1c1ccc(F)cc1 + [H]", "bond_dissociation_enthalpy_ev": 4.299}
{"substituent": "silyl", "molecule": "O=C1OCCC1[SiH3]", "product": "O=C1OC[CH]C1[SiH3] + [H]", "bond_dissociation_enthalpy_ev": 4.196}
{"substituent": "cyclobutyl", "molecule": "O=C1OCCC1C1CCC1", "product": "O=C1OC[CH]C1C1CCC1 + [H]", "bond_dissociation_enthalpy_ev": 4.299}
{"substituent": "2-furyl", "molecule": "O=C1OCCC1c1ccco1", "product": "O=C1OC[CH]C1c1ccco1 + [H]", "bond_dissociation_enthalpy_ev": 4.344}
{"substituent": "2-oxopropyl", "molecule": "CC(=O)CC1CCOC1=O", "product": "CC(=O)CC1[CH]COC1=O + [H]", "bond_dissociation_enthalpy_ev": 4.308}
{"substituent": "bromo", "molecule": "O=C1OCCC1Br", "product": "O=C1OC[CH]C1Br + [H]", "bond_dissociation_enthalpy_ev": 4.195}
{"substituent": "ethynyl", "molecule": "C#CC1CCOC1=O", "product": "C#CC1[CH]COC1=O + [H]", "bond_dissociation_enthalpy_ev": 4.357}
{"substituent": "hydroxymethyl", "molecule": "O=C1OCCC1CO", "product": "O=C1OC[CH]C1CO + [H]", "bond_dissociation_enthalpy_ev": 4.310}
{"substituent": "amino", "molecule": "NC1CCOC1=O", "product": "NC1[CH]COC1=O + [H]", "bond_dissociation_enthalpy_ev": 4.333}
{"substituent": "2-thienyl", "molecule": "O=C1OCCC1c1cccs1", "product": "O=C1OC[CH]C1c1cccs1 + [H]", "bond_dissociation_enthalpy_ev": 4.306}
{"substituent": "hydroxy", "molecule": "O=C1OCCC1O", "product": "O=C1OC[CH]C1O + [H]", "bond_dissociation_enthalpy_ev": 4.390}
{"substituent": "acetamido", "molecule": "CC(=O)NC1CCOC1=O", "product": "CC(=O)NC1[CH]COC1=O + [H]", "bond_dissociation_enthalpy_ev": 4.401}
{"substituent": "nitro", "molecule": "O=C1OCCC1[N+](=O)[O-]", "product": "O=C1OC[CH]C1[N+](=O)[O-] + [H]", "bond_dissociation_enthalpy_ev": 4.311}
{"substituent": "methoxymethyl", "molecule": "COCC1CCOC1=O", "product": "COCC1[CH]COC1=O + [H]", "bond_dissociation_enthalpy_ev": 4.300}